**Computed enthalpies of isomers (gas phase, 298.15 K)**

C5H6N2O (±0.8 kJ/mol):

isomer: enthalpy above the lowest of these (kJ/mol)
N#CC/N=C/CC=O: 0
N#CC/N=C\CC=O: 12

C16H19ClN2O4 (±1.4 kJ/mol):

C=Cc1cc(C(=O)O[C@@H]2CCO[C@H](C=C)[C@H]2Cl)c(NO)cc1N: 0
C=Cc1cc(C(=O)O[C@@H]2CCO[C@H](C=C)[C@@H]2Cl)c(NO)cc1N: 3
C=Cc1cc(C(=O)O[C@@H]2CCO[C@@H](C=C)[C@H]2Cl)c(NO)cc1N: 19

C7H9FO2 (±0.8 kJ/mol):

CC(=O)O/C(=C\F)C1CC1: 0
CC(=O)O/C(=C/F)C1CC1: 4

C10H9NO3 (±3 kJ/mol):

N#Cc1ccc(COCC(=O)O)cc1: 0
O=C1CC[C@@H]1c1ccc([N+](=O)[O-])cc1: 303
O=[N+]([O-])c1ccc([C@@H]2C=COC2)cc1: 315

C7H15NO (±0.8 kJ/mol):

CCO[C@@H]1CC[C@H]1CN: 0
CCO[C@@H]1CC[C@@H]1CN: 1

C6H8ClNO3 (±0.9 kJ/mol):

NC(=O)/C=C/C(=O)OCCCl: 0
NC(=O)/C=C\C(=O)OCCCl: 9

C11H15BrN4O3 (±1.2 kJ/mol):

CN(CBr)[C@@]1(C(=O)O)Cc2nc[nH]c2C[C@H]1/C=N/O: 0
CN(CBr)[C@@]1(C(=O)O)Cc2nc[nH]c2C[C@@H]1/C=N/O: 1
CN(CBr)[C@@]1(C(=O)O)Cc2nc[nH]c2C[C@H]1/C=N\O: 4
CN(CBr)[C@@]1(C(=O)O)Cc2nc[nH]c2C[C@@H]1/C=N\O: 7

C16H26N4O3S (±1.4 kJ/mol):

N#C[C@@H]1CS[C@H](C(=O)N[C@@H]2CC[C@@H]2OC[C@@H]2CN[C@@H](O)[C@H]2CN)C1: 0
N#C[C@@H]1CS[C@@H](C(=O)N[C@H]2CC[C@H]2OC[C@@H]2CN[C@@H](O)[C@H]2CN)C1: 5
N#C[C@@H]1CS[C@H](C(=O)N[C@H]2CC[C@@H]2OC[C@@H]2CN[C@H](O)[C@H]2CN)C1: 10
N#C[C@@H]1CS[C@@H](C(=O)N[C@@H]2CC[C@@H]2OC[C@H]2CN[C@H](O)[C@H]2CN)C1: 31